Conformers (calculated, isolated molecules, atoms numbered as in the SMILES, hydrogens last, ±0.4 kJ/mol)

C=CC[C@@H]1CCC=C[C@H]1CCl

{"conformer": "1", "shape": "C1-C2-C3-C4 120°; C2-C3-C4-C5 66°; C8-C9-C10-Cl11 67°", "delta_e_kj_per_mol": 0.0}
{"conformer": "2", "shape": "C1-C2-C3-C4 121°; C2-C3-C4-C5 -65°; C8-C9-C10-Cl11 65°", "delta_e_kj_per_mol": 0.2}
{"conformer": "3", "shape": "C1-C2-C3-C4 119°; C2-C3-C4-C5 -68°; C8-C9-C10-Cl11 -67°", "delta_e_kj_per_mol": 0.8}
{"conformer": "4", "shape": "C1-C2-C3-C4 121°; C2-C3-C4-C5 -59°; C8-C9-C10-Cl11 -61°", "delta_e_kj_per_mol": 1.7}
{"conformer": "5", "shape": "C1-C2-C3-C4 118°; C2-C3-C4-C5 -165°; C8-C9-C10-Cl11 -169°", "delta_e_kj_per_mol": 2.5}

C=CC[C@@H]1CCC=C[C@H]1OC(F)(F)F

{"conformer": "1", "shape": "C1-C2-C3-C4 119°; C2-C3-C4-C5 -68°; C8-C9-O10-C11 -101°; C9-O10-C11-F12 -64°", "delta_e_kj_per_mol": 0.0}
{"conformer": "2", "shape": "C1-C2-C3-C4 115°; C2-C3-C4-C5 53°; C8-C9-O10-C11 -98°; C9-O10-C11-F12 176°", "delta_e_kj_per_mol": 1.4}
{"conformer": "3", "shape": "C1-C2-C3-C4 -120°; C2-C3-C4-C5 -171°; C8-C9-O10-C11 -133°; C9-O10-C11-F12 -177°", "delta_e_kj_per_mol": 2.4}
{"conformer": "4", "shape": "C1-C2-C3-C4 -111°; C2-C3-C4-C5 -65°; C8-C9-O10-C11 -100°; C9-O10-C11-F12 -64°", "delta_e_kj_per_mol": 3.1}
{"conformer": "5", "shape": "C1-C2-C3-C4 -9°; C2-C3-C4-C5 -73°; C8-C9-O10-C11 -100°; C9-O10-C11-F12 176°", "delta_e_kj_per_mol": 4.6}

C=CC[C@@H]1CCC=C[C@@H]1S

{"conformer": "1", "shape": "C1-C2-C3-C4 -125°; C2-C3-C4-C5 -178°; C8-C9-S10-H24 157°", "delta_e_kj_per_mol": 0.0}
{"conformer": "2", "shape": "C1-C2-C3-C4 118°; C2-C3-C4-C5 -69°; C8-C9-S10-H24 161°", "delta_e_kj_per_mol": 3.6}
{"conformer": "3", "shape": "C1-C2-C3-C4 -114°; C2-C3-C4-C5 -69°; C8-C9-S10-H24 -47°", "delta_e_kj_per_mol": 5.8}
{"conformer": "4", "shape": "C1-C2-C3-C4 19°; C2-C3-C4-C5 -176°; C8-C9-S10-H24 157°", "delta_e_kj_per_mol": 6.2}
{"conformer": "5", "shape": "C1-C2-C3-C4 124°; C2-C3-C4-C5 -57°; C8-C9-S10-H24 -53°", "delta_e_kj_per_mol": 7.7}

C=CC[C@@H]1CCC=C[C@@H]1c1ccncc1

{"conformer": "1", "shape": "C1-C2-C3-C4 118°; C2-C3-C4-C5 -68°; C8-C9-C10-C11 -40°", "delta_e_kj_per_mol": 0.0}
{"conformer": "2", "shape": "C1-C2-C3-C4 -132°; C2-C3-C4-C5 -167°; C8-C9-C10-C11 138°", "delta_e_kj_per_mol": 0.2}
{"conformer": "3", "shape": "C1-C2-C3-C4 122°; C2-C3-C4-C5 -57°; C8-C9-C10-C11 -30°", "delta_e_kj_per_mol": 1.2}
{"conformer": "4", "shape": "C1-C2-C3-C4 14°; C2-C3-C4-C5 -168°; C8-C9-C10-C11 142°", "delta_e_kj_per_mol": 2.8}
{"conformer": "5", "shape": "C1-C2-C3-C4 112°; C2-C3-C4-C5 -168°; C8-C9-C10-C11 137°", "delta_e_kj_per_mol": 4.0}

CC#C[C@@H]1C=CCCC1

{"conformer": "1", "shape": "differs in other angles", "delta_e_kj_per_mol": 0.0}
{"conformer": "2", "shape": "differs in other angles", "delta_e_kj_per_mol": 0.4}

CC#C[C@@H]1C=CCC[C@H]1C

{"conformer": "1", "shape": "differs in other angles", "delta_e_kj_per_mol": 0.0}
{"conformer": "2", "shape": "differs in other angles", "delta_e_kj_per_mol": 4.7}